Computed electron affinities of radicals (gas phase, 298.15 K, ±0.02 eV)

radical,anion,electron affinity (eV)
COC[C](NC=O)C(=O)O,COC[C-](NC=O)C(=O)O,2.037
COCC([N]C=O)C(=O)O,COCC([N-]C=O)C(=O)O,3.811
COCC(NC=O)C([O])=O,COCC(NC=O)C(=O)[O-],4.028
[O]C(=O)C(=O)C1CC1,O=C([O-])C(=O)C1CC1,3.912
O=C(O)C(=O)[C]1CC1,O=C(O)C(=O)[C-]1CC1,2.075
[CH2]C(=O)NCC=CC(=O)CC=O,[CH2-]C(=O)NCC=CC(=O)CC=O,2.003
CC(=O)[N]CC=CC(=O)CC=O,CC(=O)[N-]CC=CC(=O)CC=O,3.237
CC(=O)NCC=CC(=O)[CH]C=O,CC(=O)NCC=CC(=O)[CH-]C=O,3.448
O=C([N]C1Oc2cccnc2CC1C(F)F)C1CC1,O=C([N-]C1Oc2cccnc2CC1C(F)F)C1CC1,3.517
O=C(NC1Oc2cccnc2CC1C(F)F)[C]1CC1,O=C(NC1Oc2cccnc2CC1C(F)F)[C-]1CC1,2.011
COC[N]S(=O)(=O)c1cccc(C(F)(F)F)c1,COC[N-]S(=O)(=O)c1cccc(C(F)(F)F)c1,3.536
[C]#CC1(S)CC(F)CO1,[C-]#CC1(S)CC(F)CO1,3.476
C#CC1([S])CC(F)CO1,C#CC1([S-])CC(F)CO1,2.762
[CH2]C(=O)Oc1ccc2cc(Br)oc2c1,[CH2-]C(=O)Oc1ccc2cc(Br)oc2c1,2.332
C1=C[N]C(Cc2ccccc2)=C1,c1ccc(Cc2ccc[n-]2)cc1,2.233